Calculated positions (Å), displacements from the relaxed shape (Å), forces (eV/Å, ±0.009) and work on the way back, half of force times distance (eV), distorted molecules. Atoms in the order of the SMILES, hydrogens last

CC(=O)CC/C(=N\O)OC(F)(F)F

atom x y z dx dy dz Fx Fy Fz work
C1 -0.967 -0.951 3.340 -0.019 0.039 0.045 8.541 -12.732 -5.457 0.452
C2 0.229 -0.735 2.380 0.056 -0.011 0.056 1.250 -1.160 -0.780 -0.020
O3 1.433 -1.020 2.634 0.096 -0.191 -0.003 -3.917 1.169 -0.566 0.299
C4 -0.244 -0.349 0.893 -0.007 -0.032 -0.032 4.124 6.226 4.812 0.191
C5 0.967 -0.098 0.057 0.004 0.010 0.048 -2.122 -3.377 -3.927 0.115
C6 0.486 0.329 -1.396 -0.031 0.035 -0.044 2.705 0.551 6.046 0.165
N7 0.078 -0.415 -2.230 -0.039 0.031 0.072 -2.293 -5.447 -5.468 0.237
O8 0.105 -1.881 -1.931 -0.047 -0.086 -0.026 0.500 2.702 1.537 0.148
O9 0.527 1.666 -1.646 -0.002 0.006 -0.124 1.795 -0.820 5.901 0.370
C10 0.165 2.241 -2.679 0.102 0.023 -0.003 -5.914 2.520 -3.266 0.268
F11 -1.232 1.956 -2.960 -0.018 0.015 -0.069 1.922 0.655 0.565 0.032
F12 0.205 3.589 -2.569 0.018 0.063 -0.041 0.402 -1.262 0.190 0.040
F13 0.780 1.851 -3.703 0.019 0.002 0.034 1.828 -0.320 -2.987 0.034
H14 -1.492 -0.287 3.470 0.118 -0.161 0.118 -9.516 12.541 1.703 1.471
H15 -1.595 -1.843 2.944 -0.051 -0.011 0.002 1.055 1.472 0.308 0.035
H16 -0.624 -1.259 4.231 -0.084 -0.045 -0.044 1.463 -1.163 3.174 0.105
H17 -0.874 0.596 0.966 -0.036 0.003 -0.031 0.725 -0.980 0.073 0.016
H18 -0.817 -1.018 0.559 0.080 0.070 0.039 -4.442 -5.591 -2.578 0.424
H19 1.594 -1.036 0.008 0.062 -0.005 0.071 -0.662 1.192 -0.216 0.031
H20 1.469 0.646 0.450 -0.146 -0.017 0.038 2.830 3.590 1.825 0.202
H21 -0.107 -2.282 -2.762 0.011 -0.039 -0.053 -0.272 0.236 -0.889 -0.017

Sum of the work: 4.597 eV. Energy above the relaxed shape: 4.130 eV

OCBCCl

atom x y z dx dy dz Fx Fy Fz work
O1 -0.164 -1.396 1.078 -0.104 -0.062 0.028 -0.899 1.834 -3.221 0.055
C2 0.563 -0.219 0.960 -0.153 -0.073 0.045 3.229 1.728 -3.507 0.389
B3 0.408 0.493 -0.620 0.041 -0.137 -0.224 0.287 2.310 5.405 0.758
C4 -0.923 0.107 -1.227 -0.175 -0.008 0.129 3.952 0.374 -7.328 0.820
Cl5 -1.874 1.244 -0.496 0.051 0.044 -0.019 -2.089 1.264 1.310 0.038
H6 -0.041 -1.907 1.809 -0.205 -0.153 -0.072 0.972 -1.559 3.130 0.093
H7 1.727 -0.262 0.760 -0.062 0.118 -0.110 -1.277 -1.139 0.906 0.077
H8 0.558 0.544 1.741 -0.033 0.029 -0.040 -0.697 -0.244 0.165 -0.005
H9 0.972 1.668 -0.670 0.019 0.036 -0.016 -0.402 -2.094 -0.539 0.037
H10 -0.676 0.477 -2.535 0.072 0.053 -0.142 -1.441 -1.425 3.482 0.337
H11 -0.964 -0.943 -1.153 0.135 -0.044 0.064 -1.635 -1.049 0.199 0.081

Sum of the work: 2.681 eV. Energy above the relaxed shape: 2.980 eV

CSC/C=C/S(C)(=O)=O

atom x y z dx dy dz Fx Fy Fz work
C1 -1.462 1.469 2.242 0.000 0.000 0.000 -0.018 0.001 0.019 0.000
S2 -1.372 -0.210 2.884 0.000 0.000 0.000 -0.003 0.001 0.009 0.000
C3 -1.284 -1.124 1.321 0.000 0.000 0.000 0.017 0.000 0.010 0.000
C4 -0.023 -0.810 0.594 0.000 0.000 0.000 -0.046 0.000 -0.026 0.000
C5 0.011 -0.119 -0.544 0.000 0.000 0.000 -0.133 0.123 -0.193 0.000
S6 1.541 0.355 -1.256 0.000 0.000 0.000 -7.643 3.429 -6.100 0.000
C7 1.591 -0.553 -2.770 0.000 0.000 0.000 -0.187 0.124 -0.065 0.000
O8 2.516 -0.083 -0.486 -0.086 0.037 -0.067 8.134 -3.541 6.411 0.630
O9 1.444 1.746 -1.587 0.000 0.000 0.000 -0.125 -0.020 -0.065 0.000
H10 -1.552 2.124 3.105 0.000 0.000 0.000 0.004 -0.009 -0.016 0.000
H11 -0.564 1.730 1.688 0.000 0.000 0.000 -0.001 0.005 -0.009 0.000
H12 -2.341 1.592 1.611 0.000 0.000 0.000 0.009 0.002 0.003 0.000
H13 -1.314 -2.175 1.608 0.000 0.000 0.000 -0.002 -0.002 0.003 0.000
H14 -2.162 -0.901 0.715 0.000 0.000 0.000 0.021 -0.001 0.010 0.000
H15 0.913 -1.108 1.053 0.000 0.000 0.000 0.002 -0.020 0.033 0.000
H16 -0.871 0.249 -1.053 0.000 0.000 0.000 -0.045 -0.031 0.048 0.000
H17 0.723 -0.293 -3.368 0.000 0.000 0.000 0.024 -0.046 -0.061 0.000
H18 2.502 -0.239 -3.275 0.000 0.000 0.000 -0.002 -0.001 -0.007 0.000
H19 1.620 -1.615 -2.548 0.000 0.000 0.000 -0.005 -0.015 -0.005 0.000

Sum of the work: 0.630 eV. Energy above the relaxed shape: 0.555 eV

CO[C@H](c1ccccc1)C1CCC1

atom x y z dx dy dz Fx Fy Fz work
C1 2.826 0.043 0.003 0.000 0.000 0.000 0.023 -0.022 0.014 0.000
O2 1.633 0.308 0.710 0.000 0.000 0.000 -0.004 -0.002 -0.007 0.000
C3 0.586 -0.573 0.350 0.000 0.000 0.000 -0.005 0.040 0.056 0.000
C4 0.061 -0.301 -1.042 0.000 0.000 0.000 -0.006 0.006 -0.012 0.000
C5 0.001 1.000 -1.537 0.000 0.000 0.000 0.006 -0.003 0.004 0.000
C6 -0.537 1.250 -2.794 0.000 0.000 0.000 -0.005 -0.024 -0.012 0.000
C7 -1.024 0.201 -3.569 0.000 0.000 0.000 -0.002 0.012 -0.001 0.000
C8 -0.965 -1.100 -3.082 0.000 0.000 0.000 0.004 0.032 -0.002 0.000
C9 -0.422 -1.346 -1.826 0.000 0.000 0.000 0.010 -0.033 0.021 0.000
C10 -0.521 -0.425 1.377 0.000 0.000 0.000 -0.282 0.187 0.487 0.000
C11 -0.186 -0.591 2.876 0.000 0.000 0.000 -0.029 0.651 0.391 0.000
C12 -1.184 0.590 3.234 0.020 0.058 0.062 -1.566 -4.103 -4.295 0.268
C13 -1.069 0.983 1.700 0.000 0.000 0.000 0.178 0.283 0.676 0.000
H14 2.694 0.174 -1.074 0.000 0.000 0.000 0.000 -0.001 -0.005 0.000
H15 3.574 0.744 0.362 0.000 0.000 0.000 -0.010 -0.001 -0.002 0.000
H16 3.170 -0.979 0.193 0.000 0.000 0.000 -0.004 0.019 -0.009 0.000
H17 0.961 -1.606 0.387 0.000 0.000 0.000 -0.003 0.000 0.001 0.000
H18 0.388 1.810 -0.935 0.000 0.000 0.000 -0.004 0.004 0.004 0.000
H19 -0.576 2.262 -3.171 0.000 0.000 0.000 -0.002 0.010 -0.001 0.000
H20 -1.440 0.397 -4.547 0.000 0.000 0.000 0.004 -0.004 0.009 0.000
H21 -1.333 -1.920 -3.681 0.000 0.000 0.000 -0.007 -0.015 -0.008 0.000
H22 -0.368 -2.362 -1.451 0.000 0.000 0.000 -0.001 0.016 -0.007 0.000
H23 -1.339 -1.091 1.094 0.000 0.000 0.000 0.008 0.005 0.000 0.000
H24 -0.352 -1.568 3.326 0.000 0.000 0.000 -0.041 0.038 0.048 0.000
H25 0.833 -0.262 3.072 0.000 0.000 0.000 0.090 -0.101 -0.051 0.000
H26 -0.951 1.253 3.946 0.000 0.000 0.000 0.881 2.386 2.527 0.000
H27 -2.194 0.126 3.372 0.000 0.000 0.000 0.756 0.605 0.238 0.000
H28 -0.283 1.728 1.592 0.000 0.000 0.000 0.022 0.016 -0.143 0.000
H29 -1.962 1.314 1.174 0.000 0.000 0.000 -0.012 0.000 0.080 0.000

Sum of the work: 0.268 eV. Energy above the relaxed shape: 0.253 eV